Computed electron affinities of radicals (gas phase, 298.15 K, ±2 kJ/mol)

radical                         anion                            electron affinity (kJ/mol)
[NH]c1cccc(Cc2ccccc2)c1         [NH-]c1cccc(Cc2ccccc2)c1         168.1
[CH2]C(=O)OC(C=C)OC(=O)CC(N)=O  C=CC(OC([CH2-])=O)OC(=O)CC(N)=O  232.9
[C]#CC(C)CCC                    [C-]#CC(C)CCC                    282.3
C=CC(OC(C)=O)OC(=O)[CH]C(N)=O   C=CC(OC(C)=O)OC(=O)[CH-]C(N)=O   289.5
C=CC(OC(C)=O)OC(=O)CC([NH])=O   C=CC(OC(C)=O)OC(=O)CC([NH-])=O   326.4